Reaction thermochemistry (computed, isolated molecules, 298.15 K, ±0.6 kcal/mol)

reaction: type, reaction enthalpy (kcal/mol), ΔG (kcal/mol)
NC1C2CCCC12 + ClCl (chlorine) = NC1C2CCC(Cl)C12 + Cl (hydrogen chloride): chlorination of a saturated carbon, -31.9, -31.5
O=C(O)C1C2CCCC21 + ClCl (chlorine) = O=C(O)C1C2CCCC21Cl + Cl (hydrogen chloride): chlorination of a saturated carbon, -26.6, -26.0
O=CC1C2CCCC12 + [H][H] (hydrogen) = O=CCC1CCCC1: opening of the three-membered ring with hydrogen, -29.6, -22.4